# Isomers of C10H20N4O4, computed (gas phase, 298.15 K, ±0.3 kcal/mol)

isomer: ΔH relative to the lowest isomer listed (kcal/mol)
- CC[C@]1(NO)N(C(=O)NCO)[C@]1(C)N(C)C(C)=O: 1.1
- CC[C@]1(NO)N(C(=O)NCO)[C@@]1(C)N(C)C(C)=O: 0.0